Electron affinities of radicals (computed, isolated molecules, 298.15 K, ±1.8 kJ/mol):

{"radical": "[CH2]S(=O)(=O)CN", "anion": "[CH2-]S(=O)(=O)CN", "electron_affinity_kj_per_mol": 234}
{"radical": "CS(=O)(=O)[CH]N", "anion": "CS(=O)(=O)[CH-]N", "electron_affinity_kj_per_mol": 137}
{"radical": "C=CC=C([O])C(=O)S", "anion": "C=CC=C([O-])C(=O)S", "electron_affinity_kj_per_mol": 245}
{"radical": "C=CC=C(O)C(=O)[S]", "anion": "C=CC=C(O)C(=O)[S-]", "electron_affinity_kj_per_mol": 339}